**Computed isomers (isolated molecules, 298.15 K)**

**C5H13BO3Si (±0.8 kJ/mol)**

isomer: ΔH relative to the lowest isomer listed (kJ/mol)
C[Si](C)(C)O/C=C\B(O)O: 0.0
C[Si](C)(C)O/C=C/B(O)O: 8.8

**C5H14N2O3S (±2 kJ/mol)**

CN(C)CNS(=O)(=O)CCO: 0.0
CN(C)CS(=O)(=O)NCCO: 16.3

**C16H27N3OS (±1.3 kJ/mol)**

CC(=O)[C@@H]1CC[C@@H]2CCN[C@H]2[C@H]1N[C@H]1C[C@H]2CSC[C@H]2N1: 0.0
CC(=O)[C@@H]1CC[C@@H]2CCN[C@@H]2[C@@H]1N[C@@H]1C[C@@H]2CSC[C@@H]2N1: 2.5
CC(=O)[C@@H]1CC[C@@H]2CCN[C@@H]2[C@H]1N[C@H]1C[C@H]2CSC[C@@H]2N1: 18.0
CC(=O)[C@@H]1CC[C@@H]2CCN[C@H]2[C@@H]1N[C@@H]1C[C@H]2CSC[C@@H]2N1: 20.0

**C13H20BFN2O2 (±1.2 kJ/mol)**

Cc1nccnc1[C@@H](C)[C@@H]1CC[C@@H](F)[C@H](B(O)O)C1: 0.0
Cc1nccnc1[C@@H](C)[C@@H]1CC[C@H](F)[C@@H](B(O)O)C1: 2.2
Cc1nccnc1[C@@H](C)[C@H]1CC[C@@H](F)[C@@H](B(O)O)C1: 3.6
Cc1nccnc1[C@@H](C)[C@@H]1CC[C@H](F)[C@H](B(O)O)C1: 9.2

**C8H17NO6S3 (±1.2 kJ/mol)**

CS(=O)(=O)[C@@H]1CC[C@H](S(C)(=O)=O)[C@@H](S(N)(=O)=O)C1: 0.0
CS(=O)(=O)[C@@H]1CC[C@@H](S(C)(=O)=O)[C@@H](S(N)(=O)=O)C1: 4.0
CS(=O)(=O)[C@@H]1CC[C@@H](S(C)(=O)=O)[C@H](S(N)(=O)=O)C1: 4.1
CS(=O)(=O)[C@@H]1CC[C@H](S(C)(=O)=O)[C@H](S(N)(=O)=O)C1: 6.6

**C11H9N3O (±3 kJ/mol)**

NC(=O)c1ccnc(-c2ccccc2)n1: 0.0
NC(=O)c1nccc(-c2ccccc2)n1: 19.5
NC(=O)c1cnc(-c2ccccc2)nc1: 20.0
NC(=O)c1cnc(-c2ccccc2)cn1: 25.6
NC(=O)c1ncc(-c2ccccc2)cn1: 31.5

**C16H14N4O3 (±1.4 kJ/mol)**

COc1ccc2ccccc2c1/C=C(\NC(C)=O)c1nnno1: 0.0
COc1ccc2ccccc2c1/C=C(/NC(C)=O)c1nnno1: 1.3

**C15H18N2O3S3 (±4 kJ/mol)**

CS(=O)(=O)[C@@H]1CCOC[C@H]1SCc1cncc2nc(S)ccc12: 0.0
O=S(=O)(Nc1ccccc1)[C@@H]1C[C@H]1SCc1nscc1CCO: 59.9
O=S(=O)(NC#Cc1cc(O)ccn1)[C@]12CCCS[C@H]1SCCC2: 149.8